Vibrations of CCSCP(C)C, C5H13PS (calculated, isolated molecules, harmonic)

Frequencies (harmonic, cm-1): 33, 59, 113, 146, 185, 197, 199, 238, 276, 294, 320, 352, 657, 677, 700, 727, 743, 769, 799, 830, 888, 929, 965, 994, 1053, 1077, 1135, 1188, 1289, 1308, 1314, 1328, 1412, 1431, 1467, 1468, 1474, 1476, 1482, 1501, 1506, 3022, 3024, 3032, 3040, 3057, 3093, 3104, 3111, 3113, 3113, 3126, 3132, 3133
Zero-point energy: 449.2 kJ/mol
Entropy at 298.15 K (vibrations below 60 cm^-1 counted as 60): 425.8 J/(mol K)
Rotational constants (GHz): 3.009, 0.961, 0.843